**Conformers of C[Si](C)(C)CC(=O)C[C@H](O)CN, calculated (isolated molecules, atoms numbered as in the SMILES, hydrogens last, ±0.4 kJ/mol)**

conformer,shape,ΔE (kJ/mol)
1,C1-Si2-C5-C6 -172°; Si2-C5-C6-O7 -81°; C5-C6-C8-C9 -164°; C6-C8-C9-O10 -63°; C8-C9-O10-H27 61°; hydrogen bond O10-H···O7 2.04 Å,0.0
2,C1-Si2-C5-C6 68°; Si2-C5-C6-O7 -81°; C5-C6-C8-C9 -162°; C6-C8-C9-O10 -64°; C8-C9-O10-H27 58°; hydrogen bond O10-H···O7 2.04 Å,1.3
3,C1-Si2-C5-C6 178°; Si2-C5-C6-O7 88°; C5-C6-C8-C9 -94°; C6-C8-C9-O10 62°; C8-C9-O10-H27 -163°; hydrogen bond O10-H···N12 2.15 Å,5.0
4,C1-Si2-C5-C6 -69°; Si2-C5-C6-O7 -94°; C5-C6-C8-C9 146°; C6-C8-C9-O10 65°; C8-C9-O10-H27 -50°; hydrogen bond O10-H···O7 1.98 Å,8.7